## Enthalpies of homolysis (computed, isolated molecules, 298.15 K, some bonds left out, ±0.5 kcal/mol)

### C=C(C=CB(O)O)NC(C)=O

bond: radicals formed, enthalpy of homolysis (kcal/mol)
C-N: C=C([NH])C=CB(O)O + acetyl radical (C[C]=O), 82.4
C-C: C=C(C=CB(O)O)N[C]=O + methyl radical ([CH3]), 87.8
N-H: C=C(C=CB(O)O)[N]C(C)=O + hydrogen atom ([H]), 94.3
C-N: C=[C]C=CB(O)O + CC([NH])=O, 95.7
C-H: [CH2]C(=O)NC(=C)C=CB(O)O + hydrogen atom ([H]), 97.9
C-H: C=C([C]=CB(O)O)NC(C)=O + hydrogen atom ([H]), 102.4
C-H: C=C(C=[C]B(O)O)NC(C)=O + hydrogen atom ([H]), 103.7
C-C: C=[C]NC(C)=O + [CH]=CB(O)O, 110.6
C-H: [CH]=C(C=CB(O)O)NC(C)=O + hydrogen atom ([H]), 114.0
O-H: C=C(C=CB([O])O)NC(C)=O + hydrogen atom ([H]), 115.0
C-B: [CH]=CC(=C)NC(C)=O + O[B]O, 115.2
B-O: C=C(C=C[B]O)NC(C)=O + hydroxyl radical ([OH]), 147.4

### C=C(C=CBr)S(C)(=O)=O

C-S: C=[C]C=CBr + C[S](=O)=O, 68.7
C-S: C=C(C=CBr)[S](=O)=O + methyl radical ([CH3]), 72.8
C-Br: [CH]=CC(=C)S(C)(=O)=O + bromine atom ([Br]), 80.7
C-H: C=C([C]=CBr)S(C)(=O)=O + hydrogen atom ([H]), 101.7
C-H: [CH2]S(=O)(=O)C(=C)C=CBr + hydrogen atom ([H]), 104.6
C-H: C=C(C=[C]Br)S(C)(=O)=O + hydrogen atom ([H]), 109.5
C-H: [CH]=C(C=CBr)S(C)(=O)=O + hydrogen atom ([H]), 111.5
C-C: C=[C]S(C)(=O)=O + [CH]=CBr, 114.4

### C=C(C=CC#CC)N(C)C

C-N: C=C(C=CC#CC)[N]C + methyl radical ([CH3]), 70.0
C-N: C=[C]C=CC#CC + C[N]C, 79.6
C-H: [CH2]C#CC=CC(=C)N(C)C + hydrogen atom ([H]), 86.2
C-H: [CH2]N(C)C(=C)C=CC#CC + hydrogen atom ([H]), 91.1
C-H: C=C(C=[C]C#CC)N(C)C + hydrogen atom ([H]), 101.1
C-H: C=C([C]=CC#CC)N(C)C + hydrogen atom ([H]), 106.2
C-C: C=[C]N(C)C + [CH]=CC#CC, 112.4
C-H: [CH]=C(C=CC#CC)N(C)C + hydrogen atom ([H]), 113.5
C-C: [C]#CC=CC(=C)N(C)C + methyl radical ([CH3]), 120.6
C-C: [CH]=CC(=C)N(C)C + [C]#CC, 139.1

### C=C(C=CC#N)C(=O)OC

C-O: C=C(C=CC#N)C([O])=O + methyl radical ([CH3]), 88.8
C-C: C=[C]C=CC#N + CO[C]=O, 90.7
C-H: [CH2]OC(=O)C(=C)C=CC#N + hydrogen atom ([H]), 99.6
C-O: C=C([C]=O)C=CC#N + methoxy radical (C[O]), 99.8
C-H: C=C([C]=CC#N)C(=O)OC + hydrogen atom ([H]), 104.9
C-H: C=C(C=[C]C#N)C(=O)OC + hydrogen atom ([H]), 107.5
C-H: [CH]=C(C=CC#N)C(=O)OC + hydrogen atom ([H]), 112.8
C-C: C=[C]C(=O)OC + [CH]=CC#N, 118.6
C-C: [CH]=CC(=C)C(=O)OC + [C]#N, 133.2

### C=C(C=CC#N)CO

C-O: [CH2]C(=C)C=CC#N + hydroxyl radical ([OH]), 82.4
C-H: C=C([CH]O)C=CC#N + hydrogen atom ([H]), 83.3
C-C: C=[C]C=CC#N + [CH2]O, 85.3
C-H: C=C([C]=CC#N)CO + hydrogen atom ([H]), 105.5
O-H: C=C(C=CC#N)C[O] + hydrogen atom ([H]), 106.0
C-H: C=C(C=[C]C#N)CO + hydrogen atom ([H]), 106.9
C-H: [CH]=C(C=CC#N)CO + hydrogen atom ([H]), 112.7
C-C: C=[C]CO + [CH]=CC#N, 117.8
C-C: [CH]=CC(=C)CO + [C]#N, 132.7

### C=C(C=CC#N)c1ccc(C(F)(F)F)cc1

C-C: C=[C]C=CC#N + FC(F)(F)c1cc[c]cc1, 101.9
C-H: C=C([C]=CC#N)c1ccc(C(F)(F)F)cc1 + hydrogen atom ([H]), 104.1
C-H: C=C(C=[C]C#N)c1ccc(C(F)(F)F)cc1 + hydrogen atom ([H]), 107.6
C-C: C=[C]c1ccc(C(F)(F)F)cc1 + [CH]=CC#N, 109.3
C-C: C=C(C=CC#N)c1cc[c]cc1 + F[C](F)F, 110.2
C-H: [CH]=C(C=CC#N)c1ccc(C(F)(F)F)cc1 + hydrogen atom ([H]), 112.7
C-H: C=C(C=CC#N)c1c[c]c(C(F)(F)F)cc1 + hydrogen atom ([H]), 113.8
C-H: C=C(C=CC#N)c1[c]cc(C(F)(F)F)cc1 + hydrogen atom ([H]), 113.9
C-F: C=C(C=CC#N)c1ccc([C](F)F)cc1 + fluorine atom ([F]), 118.9
C-C: [CH]=CC(=C)c1ccc(C(F)(F)F)cc1 + [C]#N, 132.2

### C=C(C=CC(C)(C)C)B(O)O

C-C: C=C(C=C[C](C)C)B(O)O + methyl radical ([CH3]), 68.9
C-C: [CH]=CC(=C)B(O)O + tert-butyl radical (C[C](C)C), 95.8
C-H: C=C([C]=CC(C)(C)C)B(O)O + hydrogen atom ([H]), 97.1
C-B: C=[C]C=CC(C)(C)C + O[B]O, 105.0
C-H: C=C(C=[C]C(C)(C)C)B(O)O + hydrogen atom ([H]), 105.1
C-C: C=[C]B(O)O + [CH]=CC(C)(C)C, 106.7
C-H: [CH]=C(C=CC(C)(C)C)B(O)O + hydrogen atom ([H]), 110.2
O-H: C=C(C=CC(C)(C)C)B([O])O + hydrogen atom ([H]), 114.6
B-O: C=C([B]O)C=CC(C)(C)C + hydroxyl radical ([OH]), 148.5

### C=C(C=CC(C)(C)C)C(=O)O

C-C: C=C(C=C[C](C)C)C(=O)O + methyl radical ([CH3]), 68.4
C-C: C=[C]C=CC(C)(C)C + O=[C]O, 93.1
C-C: [CH]=CC(=C)C(=O)O + tert-butyl radical (C[C](C)C), 98.4
C-H: C=C([C]=CC(C)(C)C)C(=O)O + hydrogen atom ([H]), 99.9
C-H: [CH2]C(C)(C)C=CC(=C)C(=O)O + hydrogen atom ([H]), 102.3
C-O: C=C([C]=O)C=CC(C)(C)C + hydroxyl radical ([OH]), 107.2
C-H: C=C(C=[C]C(C)(C)C)C(=O)O + hydrogen atom ([H]), 108.1
O-H: C=C(C=CC(C)(C)C)C([O])=O + hydrogen atom ([H]), 108.4
C-H: [CH]=C(C=CC(C)(C)C)C(=O)O + hydrogen atom ([H]), 112.2
C-C: C=[C]C(=O)O + [CH]=CC(C)(C)C, 115.1